Bond strengths (computed, isolated molecules, 298.15 K, ±0.6 kcal/mol)

CC(C)CC=Cc1cccc(Br)c1

bond: radicals formed | bond dissociation enthalpy (kcal/mol)
C-C: [CH]=CCC(C)C + Brc1c[c]ccc1 | 117.1
C-H: CC(C)CC=Cc1cc[c]c(Br)c1 + hydrogen atom, [H] | 114.4
C-H: CC(C)CC=Cc1[c]c(Br)ccc1 + hydrogen atom, [H] | 113.2
C-H: CC(C)CC=Cc1[c]ccc(Br)c1 + hydrogen atom, [H] | 112.7
C-H: CC(C)CC=Cc1c[c]cc(Br)c1 + hydrogen atom, [H] | 112.6
C-H: CC(C)C[C]=Cc1cccc(Br)c1 + hydrogen atom, [H] | 107.7
C-H: CC(C)CC=[C]c1cccc(Br)c1 + hydrogen atom, [H] | 104.1
C-H: [CH2]C(C)CC=Cc1cccc(Br)c1 + hydrogen atom, [H] | 101.8
C-C: [CH2]C(C)C + [CH]=Cc1cccc(Br)c1 | 101.7
C-H: C[C](C)CC=Cc1cccc(Br)c1 + hydrogen atom, [H] | 97.2
C-C: methyl radical, [CH3] + C[CH]CC=Cc1cccc(Br)c1 | 88.9
C-Br: CC(C)CC=Cc1c[c]ccc1 + bromine atom, [Br] | 82.1
C-H: CC(C)[CH]C=Cc1cccc(Br)c1 + hydrogen atom, [H] | 80.6
C-C: isopropyl radical, C[CH]C + [CH2]C=Cc1cccc(Br)c1 | 69.3

CC(C)CC=Cc1cccc(C#N)c1

C-C: CC(C)CC=Cc1c[c]ccc1 + [C]#N | 133.8
C-C: [CH]=CCC(C)C + N#Cc1c[c]ccc1 | 117.7
C-H: CC(C)CC=Cc1cc[c]c(C#N)c1 + hydrogen atom, [H] | 114.9
C-H: CC(C)CC=Cc1[c]c(C#N)ccc1 + hydrogen atom, [H] | 113.7
C-H: CC(C)CC=Cc1c[c]cc(C#N)c1 + hydrogen atom, [H] | 113.2
C-H: CC(C)CC=Cc1[c]ccc(C#N)c1 + hydrogen atom, [H] | 112.4
C-H: CC(C)C[C]=Cc1cccc(C#N)c1 + hydrogen atom, [H] | 107.7
C-H: CC(C)CC=[C]c1cccc(C#N)c1 + hydrogen atom, [H] | 104.3
C-H: [CH2]C(C)CC=Cc1cccc(C#N)c1 + hydrogen atom, [H] | 102.1
C-C: [CH2]C(C)C + [CH]=Cc1cccc(C#N)c1 | 101.8
C-H: C[C](C)CC=Cc1cccc(C#N)c1 + hydrogen atom, [H] | 97.3
C-C: methyl radical, [CH3] + C[CH]CC=Cc1cccc(C#N)c1 | 88.9
C-H: CC(C)[CH]C=Cc1cccc(C#N)c1 + hydrogen atom, [H] | 81.7
C-C: isopropyl radical, C[CH]C + [CH2]C=Cc1cccc(C#N)c1 | 69.5